Computed heats of reaction (gas phase, 298.15 K, ±0.6 kcal/mol)

reaction: type | heat of reaction (kcal/mol) | Gibbs energy of reaction (kcal/mol)
N + O=C(O)CC(F)(F)F → NC(=O)CC(F)(F)F + O: reverse of the hydrolysis of the C(=O)-N bond | -2.5 | -2.6
CC(F)(F)F + CC(N)=O → NC(=O)CC(F)(F)F + C: reverse of the exchange of groups with methane | 1.5 | 4.2